**Calculated bonds broken and formed (isolated molecules, 298.15 K, bond dissociation enthalpies in kJ/mol, ±2 kJ/mol)**

OC(CF)CF + [H][H] (hydrogen) → O (water) + FCCCF
Broken: O-C in OC(CF)CF 405.9, H-H in [H][H] (hydrogen) 435.4
Formed: O-H in O (water) 496.4, C-H in FCCCF 426.9
ΔH = 841.3 - 923.3 = -82.0 kJ/mol

OC(CS)CC(F)(F)F + C (methane) → CO (methanol) + FC(F)(F)CCCS
Broken: O-C in OC(CS)CC(F)(F)F 397.6, C-H in C (methane) 438.0
Formed: O-C in CO (methanol) 384.1, C-H in FC(F)(F)CCCS 412.7
ΔH = 835.6 - 796.8 = 38.8 kJ/mol

OC(CS)CCc1ccccc1 + ClCl (chlorine) → Cl (hydrogen chloride) + OC(CS)CCc1ccccc1Cl
Broken: H-C in OC(CS)CCc1ccccc1 469.9, Cl-Cl in ClCl (chlorine) 242.0
Formed: H-Cl in Cl (hydrogen chloride) 431.1, C-Cl in OC(CS)CCc1ccccc1Cl 408.0
ΔH = 711.9 - 839.1 = -127.2 kJ/mol

OC(CS)CS + [H][H] (hydrogen) → O (water) + SCCCS
Broken: O-C in OC(CS)CS 399.5, H-H in [H][H] (hydrogen) 435.4
Formed: O-H in O (water) 496.4, C-H in SCCCS 407.0
ΔH = 834.9 - 903.4 = -68.5 kJ/mol

OCCC(O)CCl + OO (hydrogen peroxide) → O (water) + OCC(O)C(O)CCl
Broken: H-C in OCCC(O)CCl 424.1, O-O in OO (hydrogen peroxide) 209.5
Formed: H-O in O (water) 496.4, C-O in OCC(O)C(O)CCl 409.6
ΔH = 633.6 - 906.0 = -272.4 kJ/mol

OCCC(O)Cc1ccccc1 + CCl (chloromethane) → Cc1ccccc1 (toluene) + OCCC(O)CCl
Broken: C-C in OCCC(O)Cc1ccccc1 437.1, C-Cl in CCl (chloromethane) 349.7
Formed: C-C in Cc1ccccc1 (toluene) 431.1, C-Cl in OCCC(O)CCl 363.5
ΔH = 786.8 - 794.6 = -7.8 kJ/mol

[N-]=[N+]=NC(=O)CC(O)CC(=O)O + ClCl (chlorine) → O=C(O)CC(O)Cl + [N-]=[N+]=NC(=O)CCl
Broken: C-C in [N-]=[N+]=NC(=O)CC(O)CC(=O)O 344.7, Cl-Cl in ClCl (chlorine) 242.0
Formed: C-Cl in O=C(O)CC(O)Cl 347.3, C-Cl in [N-]=[N+]=NC(=O)CCl 311.9
ΔH = 586.7 - 659.2 = -72.5 kJ/mol

[N-]=[N+]=NC(=O)CC(O)CC=O + CCl (chloromethane) → CCC(O)CC(=O)N=[N+]=[N-] + O=CCl
Broken: C-C in [N-]=[N+]=NC(=O)CC(O)CC=O 355.0, C-Cl in CCl (chloromethane) 349.7
Formed: C-C in CCC(O)CC(=O)N=[N+]=[N-] 380.7, C-Cl in O=CCl 347.1
ΔH = 704.7 - 727.8 = -23.1 kJ/mol